## Electron affinities of radicals, computed (gas phase, 298.15 K, machine-learned potential, ±0.8 kcal/mol)

{"radical": "CO[CH]C(=O)c1cc(C(C)(C)C)cc2c(B(O)O)cnnc12", "anion": "CO[CH-]C(=O)c1cc(C(C)(C)C)cc2c(B(O)O)cnnc12", "electron_affinity_kcal_per_mol": 40.3}
{"radical": "CO[CH]C(=O)c1nc2c(COC=O)cc(N[Si](C)(C)C)cc2s1", "anion": "CO[CH-]C(=O)c1nc2c(COC=O)cc(N[Si](C)(C)C)cc2s1", "electron_affinity_kcal_per_mol": 49.3}
{"radical": "COCC(=O)c1nc2c(COC=O)cc([N][Si](C)(C)C)cc2s1", "anion": "COCC(=O)c1nc2c(COC=O)cc([N-][Si](C)(C)C)cc2s1", "electron_affinity_kcal_per_mol": 69.0}
{"radical": "COCC(=O)c1cc(C(C)(C)C)cc2c(B([O])O)cnnc12", "anion": "COCC(=O)c1cc(C(C)(C)C)cc2c(B([O-])O)cnnc12", "electron_affinity_kcal_per_mol": 92.3}